Calculated conformers of O=C[C@@H](/C=C\c1ccco1)c1ccco1 (gas phase, atoms numbered as in the SMILES, hydrogens last, machine-learned potential, ±0.1 kcal/mol)

{"conformer": "1", "shape": "O1-C2-C3-C4 6°; C2-C3-C4-C5 -167°; C4-C5-C6-C7 -176°; C2-C3-C11-C12 -108°", "relative_energy_kcal_per_mol": 0.00}
{"conformer": "2", "shape": "O1-C2-C3-C4 115°; C2-C3-C4-C5 -90°; C4-C5-C6-C7 21°; C2-C3-C11-C12 111°", "relative_energy_kcal_per_mol": 0.03}
{"conformer": "3", "shape": "O1-C2-C3-C4 4°; C2-C3-C4-C5 -161°; C4-C5-C6-C7 -11°; C2-C3-C11-C12 -104°", "relative_energy_kcal_per_mol": 0.14}
{"conformer": "4", "shape": "O1-C2-C3-C4 4°; C2-C3-C4-C5 -149°; C4-C5-C6-C7 179°; C2-C3-C11-C12 121°", "relative_energy_kcal_per_mol": 0.25}